**Bond strengths, calculated (isolated molecules, 298.15 K, some bonds left out, ±2 kJ/mol)**

[C-]#[N+]CC1CCC1:

bond	radicals formed	bond dissociation enthalpy (kJ/mol)
C-H	[C-]#[N+]CC1[CH]CC1 + hydrogen atom ([H])	421
C-H	[C-]#[N+]CC1C[CH]C1 + hydrogen atom ([H])	420
C-H	[C-]#[N+]C[C]1CCC1 + hydrogen atom ([H])	419
C-H	[C-]#[N+][CH]C1CCC1 + hydrogen atom ([H])	386
C-C	[C-]#[N+][CH2] + [CH]1CCC1	362

CC(C)(C)C1CCN(CO)C(=O)C1:

bond	radicals formed	bond dissociation enthalpy (kJ/mol)
O-H	CC(C)(C)C1CCN(C[O])C(=O)C1 + hydrogen atom ([H])	449
C-H	[CH2]C(C)(C)C1CCN(CO)C(=O)C1 + hydrogen atom ([H])	427
C-H	CC(C)(C)C1[CH]CN(CO)C(=O)C1 + hydrogen atom ([H])	415
C-H	CC(C)(C)[C]1CCN(CO)C(=O)C1 + hydrogen atom ([H])	407
C-H	CC(C)(C)C1CCN([CH]O)C(=O)C1 + hydrogen atom ([H])	406
C-N	CC(C)(C)C1CC[N]C(=O)C1 + [CH2]O	400
C-H	CC(C)(C)C1[CH]C(=O)N(CO)CC1 + hydrogen atom ([H])	390
C-O	[CH2]N1CCC(C(C)(C)C)CC1=O + hydroxyl radical ([OH])	388
C-H	CC(C)(C)C1C[CH]N(CO)C(=O)C1 + hydrogen atom ([H])	383
C-C	methyl radical ([CH3]) + C[C](C)C1CCN(CO)C(=O)C1	360
C-C	tert-butyl radical (C[C](C)C) + O=C1C[CH]CCN1CO	352

NC(=O)CC(=O)NCF:

bond	radicals formed	bond dissociation enthalpy (kJ/mol)
N-H	[NH]C(=O)CC(=O)NCF + hydrogen atom ([H])	478
N-H	NC(=O)CC(=O)[N]CF + hydrogen atom ([H])	468
C-F	[CH2]NC(=O)CC(N)=O + fluorine atom ([F])	454
C-N	[NH]C(=O)CC(N)=O + [CH2]F	431
C-N	amino radical ([NH2]) + O=[C]CC(=O)NCF	426
C-H	NC(=O)CC(=O)N[CH]F + hydrogen atom ([H])	413
C-N	NC(=O)C[C]=O + [NH]CF	411
C-H	NC(=O)[CH]C(=O)NCF + hydrogen atom ([H])	389
C-C	[CH2]C(N)=O + O=[C]NCF	364
C-C	N[C]=O + [CH2]C(=O)NCF	358

C#Cc1cc(Cl)c(S(C)(=O)=O)o1:

bond	radicals formed	bond dissociation enthalpy (kJ/mol)
C-C	[C]#C + CS(=O)(=O)c1o[c]cc1Cl	611
C-H	[C]#Cc1cc(Cl)c(S(C)(=O)=O)o1 + hydrogen atom ([H])	541
C-H	C#Cc1[c]c(Cl)c(S(C)(=O)=O)o1 + hydrogen atom ([H])	511
C-H	C#Cc1cc(Cl)c(S([CH2])(=O)=O)o1 + hydrogen atom ([H])	434
C-Cl	C#Cc1c[c]c(S(C)(=O)=O)o1 + chlorine atom ([Cl])	417
C-S	C#Cc1cc(Cl)[c]o1 + C[S](=O)=O	355
C-S	C#Cc1cc(Cl)c([S](=O)=O)o1 + methyl radical ([CH3])	307

CN(C)CC(N)(O)Cl:

bond	radicals formed	bond dissociation enthalpy (kJ/mol)
N-H	CN(C)CC([NH])(O)Cl + hydrogen atom ([H])	432
C-O	CN(C)C[C](N)Cl + hydroxyl radical ([OH])	396
C-H	CN(C)[CH]C(N)(O)Cl + hydrogen atom ([H])	390
C-H	[CH2]N(C)CC(N)(O)Cl + hydrogen atom ([H])	386
C-N	CN(C)C[C](O)Cl + amino radical ([NH2])	369
C-Cl	CN(C)C[C](N)O + chlorine atom ([Cl])	339
C-C	[CH2]N(C)C + N[C](O)Cl	331
C-N	methyl radical ([CH3]) + C[N]CC(N)(O)Cl	321

C=Cc1cscc1C#N:

bond	radicals formed	bond dissociation enthalpy (kJ/mol)
C-C	C=Cc1[c]csc1 + [C]#N	566
C-C	vinyl radical ([CH]=C) + N#Cc1[c]csc1	504
C-H	C=Cc1cs[c]c1C#N + hydrogen atom ([H])	499
C-H	C=Cc1[c]scc1C#N + hydrogen atom ([H])	495
C-H	[CH]=Cc1cscc1C#N + hydrogen atom ([H])	466
C-H	C=[C]c1cscc1C#N + hydrogen atom ([H])	438